# Acidities (computed, gas phase, 298.15 K, ±0.02 eV)

## CN(C)C1CC(Br)OC1=O

ion formed	atom	deprotonation enthalpy (eV)
CN(C)[C-]1CC(Br)OC1=O	C	15.361

## CN(C)C1CC(C#N)C(=O)O1

ion formed	atom	deprotonation enthalpy (eV)
CN(C)C1C[C-](C#N)C(=O)O1	C	14.558